Relaxed molecules: calculated positions (Å); atoms in the order of the SMILES, hydrogens last

## CC(=O)OCOS(C)(=O)=O

Angles: C1–C2–O3 127°, C1–C2–O4 110°, O3–C2–O4 123°, C2–O4–C5 115°, O4–C5–O6 111°, C5–O6–S7 117°, O6–S7–C8 98°, O6–S7–O9 108°, O6–S7–O10 109°, C8–S7–O9 110°, C8–S7–O10 109°, O9–S7–O10 120°

C1: at (-1.676, 2.675, -0.090)
C2: at (-1.771, 1.186, -0.136)
O3: at (-2.378, 0.526, -0.930)
O4: at (-1.036, 0.635, 0.880)
C5: at (-0.902, -0.758, 0.836)
O6: at (0.050, -1.145, -0.150)
S7: at (1.568, -0.724, 0.115)
C8: at (2.327, -2.030, -0.775)
O9: at (1.836, -0.856, 1.509)
O10: at (1.830, 0.506, -0.548)
H11: at (-0.652, 2.962, -0.324)
H12: at (-2.359, 3.105, -0.814)
H13: at (-1.900, 3.033, 0.911)
H14: at (-1.825, -1.238, 0.528)
H15: at (-0.561, -1.062, 1.820)
H16: at (2.080, -2.972, -0.295)
H17: at (1.972, -1.999, -1.800)
H18: at (3.396, -1.843, -0.734)

## CC#CCC(=O)N(C)CCCO

Angles: C1–C2–C3 179°, C2–C3–C4 178°, C3–C4–C5 112°, C4–C5–O6 119°, C4–C5–N7 118°, O6–C5–N7 123°, C5–N7–C8 124°, C5–N7–C9 119°, C8–N7–C9 116°, N7–C9–C10 113°, C9–C10–C11 113°, C10–C11–O12 112°

C1: at (-2.970, 2.572, 0.586)
C2: at (-1.679, 2.322, -0.047)
C3: at (-0.606, 2.135, -0.566)
C4: at (0.702, 1.869, -1.161)
C5: at (1.319, 0.583, -0.621)
O6: at (2.291, 0.650, 0.125)
N7: at (0.766, -0.592, -0.997)
C8: at (-0.473, -0.711, -1.740)
C9: at (1.304, -1.829, -0.437)
C10: at (0.552, -2.305, 0.801)
C11: at (0.598, -1.306, 1.948)
O12: at (1.915, -1.027, 2.367)
H13: at (-3.760, 2.011, 0.090)
H14: at (-3.221, 3.630, 0.535)
H15: at (-2.948, 2.279, 1.634)
H16: at (1.403, 2.658, -0.899)
H17: at (0.626, 1.835, -2.249)
H18: at (-0.668, 0.181, -2.323)
H19: at (-1.322, -0.873, -1.076)
H20: at (-0.391, -1.559, -2.420)
H21: at (1.255, -2.587, -1.220)
H22: at (2.348, -1.654, -0.195)
H23: at (1.007, -3.241, 1.129)
H24: at (-0.491, -2.519, 0.550)
H25: at (0.073, -1.721, 2.807)
H26: at (0.078, -0.384, 1.663)
H27: at (2.290, -0.417, 1.717)